**Computed bonds broken and formed (isolated molecules, 298.15 K, bond dissociation enthalpies in kJ/mol, ±2 kJ/mol)**

B(Cc1ccccc1)C1CCC1 + Cl → ClC1CCC1 + BCc1ccccc1
Broken: C-B in B(Cc1ccccc1)C1CCC1 428.6, Cl-H in Cl 431.1
Formed: C-Cl in ClC1CCC1 365.0, B-H in BCc1ccccc1 438.6
ΔH = 859.7 - 803.6 = 56.1 kJ/mol